## Bond dissociation enthalpy by substituent (computed, isolated molecules, 298.15 K, from a machine-learned potential, ±0.5 kcal/mol)

| substituent | molecule | product | bond dissociation enthalpy (kcal/mol) |
| --- | --- | --- | --- |
| ethyl | CCCNC(=O)NCOC(C)=O | CCCN[C]=O + CC(=O)OC[NH] | 96.9 |
| amino | CC(=O)OCNC(=O)NCN | CC(=O)OC[NH] + NCN[C]=O | 95.3 |
| cyclopropyl | CC(=O)OCNC(=O)NCC1CC1 | CC(=O)OC[NH] + O=[C]NCC1CC1 | 97.0 |
| vinyl | C=CCNC(=O)NCOC(C)=O | C=CCN[C]=O + CC(=O)OC[NH] | 96.9 |
| carbamoyl | CC(=O)OCNC(=O)NCC(N)=O | CC(=O)OC[NH] + NC(=O)CN[C]=O | 98.4 |
| hydroxymethyl | CC(=O)OCNC(=O)NCCO | CC(=O)OC[NH] + O=[C]NCCO | 96.9 |
| phenyl | CC(=O)OCNC(=O)NCc1ccccc1 | CC(=O)OC[NH] + O=[C]NCc1ccccc1 | 98.1 |
| bromo | CC(=O)OCNC(=O)NCBr | CC(=O)OC[NH] + O=[C]NCBr | 99.4 |
| benzyl | CC(=O)OCNC(=O)NCCc1ccccc1 | CC(=O)OC[NH] + O=[C]NCCc1ccccc1 | 97.8 |
| aminomethyl | CC(=O)OCNC(=O)NCCN | CC(=O)OC[NH] + NCCN[C]=O | 96.1 |
| methylthio | CSCNC(=O)NCOC(C)=O | CSCN[C]=O + CC(=O)OC[NH] | 97.5 |
| dimethylamino | CC(=O)OCNC(=O)NCN(C)C | CC(=O)OC[NH] + CN(C)CN[C]=O | 95.4 |